# Conformers, computed (gas phase, atoms numbered as in the SMILES, hydrogens last, machine-learned potential, ±0.004 eV)

## C[C@@H]1CC[C@H](C(=O)OCCN)CN1

| conformer | shape | ΔE (eV) |
| --- | --- | --- |
| 1 | C4-C5-C6-O7 9°; C5-C6-O8-C9 -179°; C6-O8-C9-C10 85°; O8-C9-C10-N11 60°; C9-C10-N11-H27 61°; C1 on C2 equatorial; C6 on C5 axial | 0.000 |
| 2 | C4-C5-C6-O7 -173°; C5-C6-O8-C9 179°; C6-O8-C9-C10 175°; O8-C9-C10-N11 61°; C9-C10-N11-H27 -56°; C1 on C2 equatorial; C6 on C5 axial | 0.019 |
| 3 | C4-C5-C6-O7 10°; C5-C6-O8-C9 -179°; C6-O8-C9-C10 -80°; O8-C9-C10-N11 -172°; C9-C10-N11-H27 80°; C1 on C2 equatorial; C6 on C5 axial | 0.025 |
| 4 | C4-C5-C6-O7 -170°; C5-C6-O8-C9 -179°; C6-O8-C9-C10 80°; O8-C9-C10-N11 172°; C9-C10-N11-H27 163°; C1 on C2 equatorial; C6 on C5 axial | 0.062 |
| 5 | C4-C5-C6-O7 -172°; C5-C6-O8-C9 180°; C6-O8-C9-C10 175°; O8-C9-C10-N11 -179°; C9-C10-N11-H27 71°; C1 on C2 equatorial; C6 on C5 axial | 0.068 |

## C[C@@H]1CC[C@@H](C(=O)Oc2ccccn2)CC[C@H]1/C=N\C1(C)CC1

| conformer | shape | ΔE (eV) |
| --- | --- | --- |
| 1 | C4-C5-C6-O7 110°; C5-C6-O8-C9 176°; C6-O8-C9-C10 67°; C16-C17-C18-N19 -106°; C18-N19-C20-C21 76° | 0.000 |
| 2 | C4-C5-C6-O7 -111°; C5-C6-O8-C9 178°; C6-O8-C9-C10 72°; C16-C17-C18-N19 -105°; C18-N19-C20-C21 77° | 0.056 |
| 3 | C4-C5-C6-O7 27°; C5-C6-O8-C9 -166°; C6-O8-C9-C10 -103°; C16-C17-C18-N19 -110°; C18-N19-C20-C21 81° | 0.065 |
| 4 | C4-C5-C6-O7 95°; C5-C6-O8-C9 167°; C6-O8-C9-C10 105°; C16-C17-C18-N19 -113°; C18-N19-C20-C21 -83° | 0.126 |
| 5 | C4-C5-C6-O7 -100°; C5-C6-O8-C9 -172°; C6-O8-C9-C10 -88°; C16-C17-C18-N19 -120°; C18-N19-C20-C21 -81° | 0.172 |

## C[C@@H]1CC[C@H](C(=O)Oc2ccccn2)CC[C@@H]1/C=N/C1(C)CC1

| conformer | shape | ΔE (eV) |
| --- | --- | --- |
| 1 | C4-C5-C6-O7 -125°; C5-C6-O8-C9 -175°; C6-O8-C9-C10 -63°; C16-C17-C18-N19 -2°; C18-N19-C20-C21 0° | 0.000 |
| 2 | C4-C5-C6-O7 -127°; C5-C6-O8-C9 176°; C6-O8-C9-C10 94°; C16-C17-C18-N19 134°; C18-N19-C20-C21 118° | 0.084 |
| 3 | C4-C5-C6-O7 108°; C5-C6-O8-C9 178°; C6-O8-C9-C10 73°; C16-C17-C18-N19 1°; C18-N19-C20-C21 116° | 0.129 |
| 4 | C4-C5-C6-O7 126°; C5-C6-O8-C9 -172°; C6-O8-C9-C10 -91°; C16-C17-C18-N19 -129°; C18-N19-C20-C21 -115° | 0.136 |
| 5 | C4-C5-C6-O7 -114°; C5-C6-O8-C9 -180°; C6-O8-C9-C10 58°; C16-C17-C18-N19 131°; C18-N19-C20-C21 117° | 0.149 |

## C[C@@H]1CC[C@H](C(=O)Oc2ccccn2)CC[C@@H]1/C=N\C1(C)CC1

| conformer | shape | ΔE (eV) |
| --- | --- | --- |
| 1 | C4-C5-C6-O7 -20°; C5-C6-O8-C9 176°; C6-O8-C9-C10 -51°; C16-C17-C18-N19 118°; C18-N19-C20-C21 82° | 0.000 |
| 2 | C4-C5-C6-O7 -110°; C5-C6-O8-C9 -177°; C6-O8-C9-C10 72°; C16-C17-C18-N19 120°; C18-N19-C20-C21 -83° | 0.019 |
| 3 | C4-C5-C6-O7 -100°; C5-C6-O8-C9 -178°; C6-O8-C9-C10 66°; C16-C17-C18-N19 108°; C18-N19-C20-C21 88° | 0.035 |
| 4 | C4-C5-C6-O7 -29°; C5-C6-O8-C9 175°; C6-O8-C9-C10 -60°; C16-C17-C18-N19 119°; C18-N19-C20-C21 -83° | 0.073 |
| 5 | C4-C5-C6-O7 117°; C5-C6-O8-C9 -174°; C6-O8-C9-C10 -83°; C16-C17-C18-N19 107°; C18-N19-C20-C21 88° | 0.087 |

## C[C@@H]1CC[C@H](C(=O)c2cc3cc(C(C)(C)C)cnc3o2)NC1

| conformer | shape | ΔE (eV) |
| --- | --- | --- |
| 1 | C4-C5-C6-O7 -118°; C5-C6-C8-C9 -175°; C11-C12-C13-C14 -180°; C1 on C2 axial; C6 on C5 equatorial | 0.000 |
| 2 | C4-C5-C6-O7 -3°; C5-C6-C8-C9 179°; C11-C12-C13-C14 0°; C1 on C2 axial; C6 on C5 equatorial | 0.002 |
| 3 | C4-C5-C6-O7 -4°; C5-C6-C8-C9 179°; C11-C12-C13-C14 -179°; C1 on C2 axial; C6 on C5 equatorial | 0.014 |
| 4 | C4-C5-C6-O7 96°; C5-C6-C8-C9 -3°; C11-C12-C13-C14 59°; C1 on C2 axial; C6 on C5 equatorial | 0.071 |
| 5 | C4-C5-C6-O7 -118°; C5-C6-C8-C9 10°; C11-C12-C13-C14 -60°; C1 on C2 axial; C6 on C5 equatorial | 0.107 |

## C[C@@H]1CC[C@@H](/C(C#N)=N/O)[C@@H]2CCCC[C@@H]2N1

| conformer | shape | ΔE (eV) |
| --- | --- | --- |
| 1 | C4-C5-C6-C7 59°; C6-N9-O10-H27 -180°; C5 on C11 equatorial; N17 on C16 axial | 0.000 |
| 2 | C4-C5-C6-C7 -65°; C6-N9-O10-H27 -180°; C5 on C11 equatorial; N17 on C16 axial | 0.047 |
| 3 | C4-C5-C6-C7 58°; C6-N9-O10-H27 -180° | 0.250 |
| 4 | C4-C5-C6-C7 67°; C6-N9-O10-H27 -180° | 0.305 |